## Torsional profiles, computed (isolated molecules, the rest relaxed at each angle, atoms numbered as in the SMILES, hydrogens last, ±0.1 kcal/mol)

### C=C/C=C/F

C1-C2-C3-C4 angle (degrees): energy (kcal/mol)
0: 3.8
15: 3.4
30: 2.9
45: 2.8
60: 3.4
75: 4.4
90: 5.5
105: 5.9
120: 5.2
135: 3.4
150: 1.7
165: 0.4
180: 0.0
195: 0.4
210: 1.7
225: 3.4
240: 5.2
255: 5.9
270: 5.5
285: 4.4
300: 3.4
315: 2.8
330: 2.9
345: 3.4

### FC(F)(F)/C=C/Cl

F1-C2-C5-C6 angle (degrees): energy (kcal/mol)
0: 0.0
15: 0.2
30: 0.8
45: 1.6
60: 1.9
75: 1.6
90: 0.8
105: 0.2
120: 0.0
135: 0.2
150: 0.8
165: 1.5
180: 1.9
195: 1.5
210: 0.8
225: 0.2
240: 0.0
255: 0.2
270: 0.8
285: 1.6
300: 1.9
315: 1.6
330: 0.8
345: 0.2

### CC(=N)C(N)=O

C1-C2-C4-N5 angle (degrees): energy (kcal/mol)
0: 10.1
15: 10.0
30: 9.9
45: 9.8
60: 9.5
75: 8.8
90: 7.6
105: 6.0
120: 4.2
135: 2.4
150: 1.0
165: 0.2
180: 0.0
195: 0.2
210: 1.0
225: 2.4
240: 4.2
255: 6.0
270: 7.6
285: 8.8
300: 9.5
315: 9.8
330: 9.9
345: 10.0

### COC[C@@H]1CSCS1

O2-C3-C4-C5 angle (degrees): energy (kcal/mol)
0: 6.4
15: 6.1
30: 4.7
45: 3.3
60: 2.9
75: 3.7
90: 5.0
105: 5.9
120: 6.3
135: 5.9
150: 4.7
165: 3.4
180: 2.5
195: 2.4
210: 3.1
225: 4.0
240: 4.3
255: 3.6
270: 2.1
285: 0.0
300: 0.3
315: 1.0
330: 2.9
345: 5.1

### C=C(C)C1=NCCO1

C1-C2-C4-N5 angle (degrees): energy (kcal/mol)
0: 2.1
15: 2.1
30: 2.5
45: 3.1
60: 4.1
75: 5.1
90: 5.9
105: 5.8
120: 4.5
135: 2.7
150: 1.3
165: 0.3
180: 0.0
195: 0.3
210: 1.3
225: 2.7
240: 4.5
255: 5.8
270: 5.9
285: 5.1
300: 4.1
315: 3.1
330: 2.5
345: 2.1